## Computed vibrations (isolated molecules, harmonic)

### c1nnc(C[C@@]23CCCCCC[C@H]2COO3)[nH]1, C12H19N3O2

Harmonic vibrations (cm^-1): 43, 53, 72, 102, 138, 151, 191, 204, 231, 244, 282, 287, 330, 349, 373, 401, 445, 470, 505, 550, 594, 609, 667, 688, 703, 732, 768, 785, 812, 813, 842, 854, 878, 890, 908, 934, 970, 973, 992, 1011, 1018, 1029, 1030, 1041, 1069, 1083, 1113, 1116, 1134, 1152, 1173, 1179, 1182, 1213, 1234, 1250, 1261, 1274, 1292, 1295, 1325, 1340, 1350, 1360, 1372, 1382, 1390, 1395, 1400, 1402, 1409, 1424, 1446, 1470, 1480, 1490, 1498, 1502, 1508, 1512, 1531, 1535, 1590, 3014, 3020, 3025, 3037, 3038, 3041, 3043, 3060, 3064, 3066, 3071, 3078, 3082, 3087, 3089, 3110, 3123, 3277, 3644
Zero-point energy: 195.9 kcal/mol
Entropy at 298.15 K (vibrations below 60 cm^-1 counted as 60): 505.4 J/(mol K)
Rotational constants (GHz): 0.767, 0.343, 0.297

### c1nnc(CC[C@@]23CCC[C@H]2OCO3)s1, C10H14N2O2S

Harmonic vibrations (cm^-1): 36, 49, 63, 80, 130, 165, 192, 229, 253, 330, 348, 380, 390, 510, 542, 567, 596, 606, 638, 663, 693, 716, 763, 771, 777, 826, 866, 885, 902, 915, 943, 961, 972, 1002, 1024, 1035, 1052, 1065, 1092, 1133, 1144, 1170, 1191, 1193, 1208, 1229, 1243, 1248, 1261, 1272, 1277, 1314, 1319, 1344, 1377, 1383, 1390, 1414, 1441, 1446, 1480, 1491, 1496, 1506, 1513, 1526, 1548, 2968, 3036, 3048, 3072, 3072, 3078, 3084, 3096, 3101, 3117, 3128, 3134, 3142, 3242
Zero-point energy: 150.0 kcal/mol
Entropy at 298.15 K (vibrations below 60 cm^-1 counted as 60): 477.2 J/(mol K)
Rotational constants (GHz): 1.084, 0.392, 0.347